A distorted molecule: calculated positions (Å) and forces (eV/Å, ±0.009); atoms in the order of the SMILES, hydrogens last

# O=C(CO)CC(=O)C(F)(F)F

Energy above the relaxed shape: 0.36 eV

Positions:
O1 -0.66 1.25 -1.83
C2 -0.68 0.30 -1.05
C3 -0.90 -1.07 -1.63
O4 -1.06 -1.06 -2.99
C5 -0.45 0.41 0.46
C6 0.97 0.16 0.82
O7 1.81 -0.35 0.06
C8 1.33 0.56 2.25
F9 2.59 0.21 2.51
F10 1.25 1.88 2.38
F11 0.57 0.01 3.08
H12 -0.03 -1.73 -1.37
H13 -1.81 -1.49 -1.12
H14 -0.97 -0.13 -3.28
H15 -0.78 1.39 0.71
H16 -1.06 -0.30 0.98

Forces:
O1 -0.02 -0.75 1.44
C2 0.38 0.41 -1.27
C3 -0.05 -1.13 1.20
O4 -0.11 0.83 -1.04
C5 0.01 0.20 -1.68
C6 1.82 -0.98 -2.02
O7 -1.93 1.21 1.89
C8 3.13 0.95 -2.22
F9 0.03 0.00 0.07
F10 -0.21 0.56 -0.05
F11 -2.50 -1.63 2.59
H12 -0.57 0.55 0.14
H13 0.61 0.20 -0.28
H14 -0.06 -0.61 0.21
H15 -0.02 0.79 0.58
H16 -0.50 -0.59 0.44